Tautomeric equilibria (computed, gas phase, 298.15 K, machine-learned potential, ±0.5 kcal/mol):

| tautomer A | tautomer B | ΔH (A to B) (kcal/mol) | ΔG (A to B) (kcal/mol) |
| --- | --- | --- | --- |
| NCCC(=O)COS(=O)(=O)O | NCC=C(O)COS(=O)(=O)O | 9.4 | 9.4 |
| NCCC(=O)COS(=O)(=O)O | NCCC(O)=COS(=O)(=O)O | 8.2 | 8.4 |